# Computed bond dissociation enthalpy by substituent (gas phase, 298.15 K, ±0.4 kcal/mol)

| substituent | molecule | product | bond dissociation enthalpy (kcal/mol) |
| --- | --- | --- | --- |
| bromo | BrCCCCCBr | [CH2]CBr + [CH2]CCBr | 87.5 |
| ethyl | CCCCCCCBr | [CH2]CCC + [CH2]CCBr | 89.2 |
| methoxy | COCCCCCBr | [CH2]COC + [CH2]CCBr | 90.1 |
| trifluoromethyl | FC(F)(F)CCCCCBr | [CH2]CC(F)(F)F + [CH2]CCBr | 90.2 |
| nitro | O=[N+]([O-])CCCCCBr | [CH2]C[N+](=O)[O-] + [CH2]CCBr | 91.0 |